# Acidities, computed (isolated molecules, 298.15 K, ±0.5 kcal/mol)

## O=CCC(=O)C=CCC(F)(F)F

ion formed	atom	deprotonation enthalpy (kcal/mol)
O=C[CH-]C(=O)C=CCC(F)(F)F	C	330.2

## O=CCC(=O)C=CCCc1ccccc1

ion formed	atom	deprotonation enthalpy (kcal/mol)
O=C[CH-]C(=O)C=CCCc1ccccc1	C	337.0

## O=CCC(=O)C=CCCl

ion formed	atom	deprotonation enthalpy (kcal/mol)
O=C[CH-]C(=O)C=CCCl	C	331.0

## O=CCC(=O)C=CCO

ion formed	atom	deprotonation enthalpy (kcal/mol)
O=C[CH-]C(=O)C=CCO	C	327.1
O=CCC(=O)C=CC[O-]	O	358.7